## Computed conformers (gas phase, atoms numbered as in the SMILES, hydrogens last, machine-learned potential, ±0.004 eV)

### CNCNc1c[nH]c(C(F)F)c1

conformer: shape, relative energy (eV)
1: C1-N2-C3-N4 56°; N2-C3-N4-C5 58°; C3-N4-C5-C6 27°; N7-C8-C9-F10 47°, 0.000
2: C1-N2-C3-N4 57°; N2-C3-N4-C5 56°; C3-N4-C5-C6 -130°; N7-C8-C9-F10 -58°, 0.005
3: C1-N2-C3-N4 176°; N2-C3-N4-C5 78°; C3-N4-C5-C6 -31°; N7-C8-C9-F10 -56°, 0.038
4: C1-N2-C3-N4 -77°; N2-C3-N4-C5 -178°; C3-N4-C5-C6 -11°; N7-C8-C9-F10 63°, 0.044
5: C1-N2-C3-N4 179°; N2-C3-N4-C5 -177°; C3-N4-C5-C6 -9°; N7-C8-C9-F10 69°, 0.046

### CNCNc1cc(C(=O)OC)c(C(=O)B(O)O)c(SC)c1Cl

1: C1-N2-C3-N4 -70°; N2-C3-N4-C5 -80°; C3-N4-C5-C6 19°; C6-C7-C8-O9 158°; C7-C8-O10-C11 178°; hydrogen bond O17-H···O14 2.28 Å, 0.000
2: C1-N2-C3-N4 54°; N2-C3-N4-C5 57°; C3-N4-C5-C6 27°; C6-C7-C8-O9 152°; C7-C8-O10-C11 179°, 0.035
3: C1-N2-C3-N4 -177°; N2-C3-N4-C5 -80°; C3-N4-C5-C6 19°; C6-C7-C8-O9 167°; C7-C8-O10-C11 179°, 0.053
4: C1-N2-C3-N4 -61°; N2-C3-N4-C5 105°; C3-N4-C5-C6 -15°; C6-C7-C8-O9 25°; C7-C8-O10-C11 -177°, 0.097
5: C1-N2-C3-N4 -65°; N2-C3-N4-C5 173°; C3-N4-C5-C6 18°; C6-C7-C8-O9 167°; C7-C8-O10-C11 179°, 0.115

### CNCNc1ncnnc1CSc1cn[nH]c1[C@@H](O)c1cnsc1

1: C1-N2-C3-N4 -60°; N2-C3-N4-C5 93°; C3-N4-C5-N6 8°; N9-C10-C11-S12 -96°; C10-C11-S12-C13 -85°, 0.000
2: C1-N2-C3-N4 54°; N2-C3-N4-C5 62°; C3-N4-C5-N6 10°; N9-C10-C11-S12 -124°; C10-C11-S12-C13 72°, 0.000
3: C1-N2-C3-N4 63°; N2-C3-N4-C5 -156°; C3-N4-C5-N6 -9°; N9-C10-C11-S12 118°; C10-C11-S12-C13 -167°, 0.008
4: C1-N2-C3-N4 55°; N2-C3-N4-C5 63°; C3-N4-C5-N6 10°; N9-C10-C11-S12 -107°; C10-C11-S12-C13 175°, 0.046
5: C1-N2-C3-N4 65°; N2-C3-N4-C5 177°; C3-N4-C5-N6 13°; N9-C10-C11-S12 -120°; C10-C11-S12-C13 39°, 0.098

### CNCOC(=O)[C@@H](Cl)[Si](C)(C)c1nccnc1[C@@H](C)N

1: C1-N2-C3-O4 -64°; N2-C3-O4-C5 173°; C3-O4-C5-O6 1°; O4-C5-C7-Cl8 -43°; C5-C7-Si9-C10 -89°; hydrogen bond N20-H···O6 2.26 Å, 0.000
2: C1-N2-C3-O4 -58°; N2-C3-O4-C5 -71°; C3-O4-C5-O6 -5°; O4-C5-C7-Cl8 -39°; C5-C7-Si9-C10 174°, 0.021
3: C1-N2-C3-O4 -62°; N2-C3-O4-C5 168°; C3-O4-C5-O6 -2°; O4-C5-C7-Cl8 -40°; C5-C7-Si9-C10 -67°, 0.043
4: C1-N2-C3-O4 -62°; N2-C3-O4-C5 176°; C3-O4-C5-O6 1°; O4-C5-C7-Cl8 -23°; C5-C7-Si9-C10 -54°, 0.091
5: C1-N2-C3-O4 -61°; N2-C3-O4-C5 177°; C3-O4-C5-O6 0°; O4-C5-C7-Cl8 -35°; C5-C7-Si9-C10 -178°; hydrogen bond N20-H···O6 2.30 Å, 0.111